## Geometry, computed (isolated molecules, Å, at the energy minimum)

25
C10H14O
C -1.858 -1.904 -0.789
C 2.213 0.123 -2.044
H 0.274 2.865 1.765
H 1.823 0.749 0.257
H -0.556 0.062 3.616
C 0.742 2.079 2.359
H 0.440 2.200 3.397
H -1.190 -2.572 -1.307
H 2.209 1.206 -1.935
H -3.268 -0.283 -1.347
H -0.508 -1.164 2.229
C 0.812 0.423 0.470
C 0.119 -0.174 -0.526
H 2.512 -0.144 -3.053
O 0.340 -1.183 -2.647
H -2.561 -2.366 -0.112
C -1.305 -0.557 -0.380
C 0.363 0.721 1.839
H 2.937 -0.283 -1.340
C -2.278 -0.673 -1.531
C -0.275 -0.176 2.599
H 1.822 2.227 2.293
C 0.839 -0.462 -1.803
H -1.903 -0.556 -2.533
H -1.744 -0.158 0.522
SMILES: C=C(C)/C=C(/C(C)=O)C1CC1

25
C10H14O
H -0.776 0.068 -2.727
C -2.397 0.942 -1.500
H -1.120 -2.694 1.907
C -1.079 1.476 -1.036
H 0.521 -2.967 2.507
C -1.243 1.006 -2.463
H 1.212 0.660 2.453
C 0.190 -1.016 1.666
C 1.234 1.170 -0.170
H 3.258 0.592 -0.529
C 1.074 -0.412 2.469
O 1.514 2.322 0.089
H 0.187 -2.965 0.769
C 2.259 0.193 -0.681
H -1.262 1.750 -3.244
H 2.083 0.055 -1.750
C -0.063 -2.495 1.721
H -1.003 2.548 -0.911
H -1.674 -0.536 0.655
C -0.198 0.714 -0.114
H -3.203 1.649 -1.625
H 2.153 -0.775 -0.198
C -0.624 -0.264 0.697
H 1.660 -0.984 3.176
H -2.702 -0.036 -1.161
SMILES: C=C(C)/C=C(\C(C)=O)C1CC1

24
C10H13N
H -1.190 0.375 3.128
C 1.811 0.074 -0.972
H 2.797 -1.826 -0.818
C 2.127 1.299 -0.533
H 1.365 2.017 -0.267
C -2.262 -2.002 0.145
C -1.948 -0.788 -0.616
C -1.531 0.417 2.106
C 2.862 -0.908 -1.404
H 0.226 -0.980 -2.007
H -2.742 -0.063 -0.429
H 2.717 -1.186 -2.450
C -0.465 0.483 1.043
H -2.429 -0.150 1.914
C -1.326 1.691 1.346
H 0.550 0.549 1.406
N -2.506 -2.959 0.745
C 0.423 -0.392 -1.115
H -0.855 2.525 1.843
H 3.861 -0.492 -1.294
H -1.978 -1.034 -1.675
C -0.594 -0.218 -0.254
H -2.073 1.962 0.614
H 3.160 1.608 -0.456
SMILES: C=C(C)/C=C(/CC#N)C1CC1